Distorted molecules: calculated positions (Å) and forces (kcal/mol/Å, ±0.2); atoms in the order of the SMILES, hydrogens last

**FC(F)(F)[C@@H]1O[C@H]1C1CCC1**

Energy above the relaxed shape: 39.0 kcal/mol

atom	x (Å)	y (Å)	z (Å)	Fx (kcal/mol/Å)	Fy (kcal/mol/Å)	Fz (kcal/mol/Å)
F1	-1.325	-3.858	-0.077	-17.2	-26.5	12.8
C2	-0.901	-2.975	-0.937	94.1	71.0	93.5
F3	-1.745	-2.649	-1.772	-103.1	16.8	-79.5
F4	0.129	-3.469	-1.592	29.4	-20.3	-9.0
C5	-0.407	-1.646	-0.165	-5.7	-64.2	11.8
O6	-1.449	-0.794	0.366	20.0	-12.7	-48.1
C7	-0.579	-0.375	-0.807	79.6	18.3	166.7
C8	0.420	0.708	-0.308	-32.4	29.4	-28.9
C9	-0.241	2.152	0.046	62.0	-71.0	39.5
C10	0.876	2.209	1.160	-1.4	61.5	-50.1
C11	1.107	0.787	1.086	-54.5	-93.5	3.1
H12	0.441	-1.914	0.541	-22.8	16.2	-21.8
H13	-0.916	-0.209	-1.715	-53.4	8.8	-93.0
H14	1.112	0.842	-1.142	7.0	3.2	3.5
H15	-1.178	2.033	0.477	-39.5	-9.7	18.5
H16	-0.284	2.864	-0.679	4.0	46.1	-47.2
H17	0.633	2.707	2.035	-16.2	10.7	45.2
H18	1.728	2.781	0.784	1.9	-4.1	-5.8
H19	2.060	0.364	1.173	37.1	-5.3	-0.6
H20	0.468	0.142	1.772	11.0	25.4	-10.5

**CO/C=C/C=C\C=C\CC#N**

Energy above the relaxed shape: 32.8 kcal/mol

atom	x (Å)	y (Å)	z (Å)	Fx (kcal/mol/Å)	Fy (kcal/mol/Å)	Fz (kcal/mol/Å)
C1	-1.169	3.422	-1.584	-60.2	-15.1	-42.2
O2	0.096	3.851	-1.373	79.8	-57.4	33.5
C3	0.940	2.806	-0.821	54.7	128.8	-46.4
C4	0.745	1.566	-0.539	-93.0	-69.7	18.9
C5	1.687	0.674	0.075	68.7	99.0	-39.2
C6	1.602	-0.560	0.450	-72.8	-52.2	0.2
C7	0.323	-1.312	0.394	5.3	-39.7	26.4
C8	0.196	-2.622	0.867	25.3	96.8	-32.3
C9	-1.109	-3.304	0.863	63.5	-76.5	-44.7
C10	-1.380	-3.789	2.165	-4.7	14.2	-52.4
N11	-1.641	-4.225	3.169	-17.4	-32.7	83.5
H12	-1.687	4.292	-2.047	1.1	-18.6	8.3
H13	-1.653	3.137	-0.661	-8.3	0.2	8.8
H14	-1.270	2.515	-2.288	8.8	29.2	17.7
H15	1.991	3.213	-0.811	-30.0	-5.9	6.2
H16	-0.305	1.212	-0.620	16.5	2.5	-1.1
H17	2.696	1.193	0.059	-21.3	-21.5	11.6
H18	2.444	-1.015	0.837	34.1	-25.1	16.6
H19	-0.569	-0.760	0.046	12.3	-11.4	3.7
H20	1.119	-3.063	1.229	-9.1	-10.4	2.5
H21	-1.861	-2.745	0.439	-38.9	32.6	-14.4
H22	-0.955	-4.225	0.133	-14.4	32.9	34.9

**CC(=O)/C=C/Cc1ccccc1**

Energy above the relaxed shape: 43.7 kcal/mol

atom	x (Å)	y (Å)	z (Å)	Fx (kcal/mol/Å)	Fy (kcal/mol/Å)	Fz (kcal/mol/Å)
C1	2.339	2.574	1.429	101.8	12.5	37.9
C2	0.995	3.073	1.312	-82.0	8.9	15.8
O3	0.632	4.247	1.395	26.6	-14.2	-5.7
C4	-0.124	2.074	1.216	-6.4	1.0	-1.2
C5	0.048	0.734	1.223	-51.7	36.0	-12.0
C6	-1.119	-0.216	1.046	37.5	21.9	-72.7
C7	-0.904	-1.070	-0.216	-8.0	6.2	-5.2
C8	-0.753	-2.433	-0.124	13.8	-53.5	-37.9
C9	-0.584	-3.333	-1.251	1.3	170.6	-39.8
C10	-0.472	-2.601	-2.530	-21.9	-112.0	48.1
C11	-0.741	-1.261	-2.556	24.0	-18.4	-167.3
C12	-0.920	-0.517	-1.515	-13.1	92.1	111.6
H13	2.630	1.964	0.551	-0.8	14.8	5.8
H14	3.074	3.550	1.589	-39.2	-63.6	-12.7
H15	2.518	1.820	2.323	-15.4	40.5	-35.8
H16	-1.134	2.552	1.182	22.2	-13.5	-0.4
H17	1.028	0.363	1.218	25.8	-18.5	3.2
H18	-1.156	-0.869	1.815	-6.2	-46.9	61.7
H19	-2.067	0.268	0.930	-8.6	15.1	4.6
H20	-0.629	-2.924	0.794	-6.3	-5.3	35.1
H21	-0.374	-4.319	-1.192	9.3	-66.3	9.5
H22	-0.376	-3.308	-3.398	2.0	33.5	11.5
H23	-0.723	-0.779	-3.622	-1.6	-17.3	48.4
H24	-0.997	0.594	-1.585	-3.2	-23.7	-2.6

**O=C(O)[C@H]1CC[C@@H](c2ccncc2)CC1**

Energy above the relaxed shape: 7.0 kcal/mol

atom	x (Å)	y (Å)	z (Å)	Fx (kcal/mol/Å)	Fy (kcal/mol/Å)	Fz (kcal/mol/Å)
O1	4.285	-0.401	1.351	0.5	0.4	0.2
C2	3.560	-1.165	0.770	-0.5	-0.5	0.0
O3	4.019	-2.299	0.196	1.3	0.0	0.2
C4	2.083	-0.986	0.537	-0.5	0.3	-0.5
C5	1.432	-0.145	1.643	-0.1	-0.4	0.2
C6	0.207	0.625	1.134	-0.2	-0.2	0.9
C7	-0.523	-0.185	0.061	0.4	1.2	-0.8
C8	-1.871	0.386	-0.288	-6.3	2.9	-1.5
C9	-2.018	1.697	-0.738	-24.3	32.1	-13.4
C10	-3.294	2.256	-1.074	20.3	-156.9	53.9
N11	-4.401	1.449	-0.943	11.1	31.8	-9.1
C12	-4.256	0.195	-0.513	6.3	9.4	-2.5
C13	-3.031	-0.372	-0.177	1.3	0.2	0.2
C14	0.379	-0.304	-1.185	0.0	-0.5	-0.3
C15	1.869	-0.316	-0.827	0.4	-0.2	0.5
H16	4.973	-2.311	0.351	-1.1	0.0	-0.3
H17	1.642	-1.983	0.493	0.1	0.1	0.1
H18	1.140	-0.801	2.464	0.0	0.2	-0.2
H19	2.175	0.547	2.036	0.1	0.2	0.2
H20	0.512	1.584	0.711	0.0	0.2	-0.2
H21	-0.464	0.850	1.964	0.2	-0.1	-0.4
H22	-0.692	-1.187	0.465	-0.2	0.2	0.0
H23	-1.161	2.349	-0.849	3.7	-2.0	1.0
H24	-3.411	3.192	-1.394	-12.6	80.8	-27.9
H25	-5.165	-0.389	-0.434	0.0	1.1	-0.3
H26	-2.988	-1.397	0.168	0.1	-0.4	0.2
H27	0.116	-1.213	-1.729	0.0	0.1	0.1
H28	0.178	0.531	-1.857	-0.1	0.1	0.0
H29	2.256	0.704	-0.767	0.0	0.0	0.0
H30	2.439	-0.830	-1.601	0.0	0.0	-0.1

**COCC(=O)O/N=C/C(C)=O**

Energy above the relaxed shape: 229.2 kcal/mol

atom	x (Å)	y (Å)	z (Å)	Fx (kcal/mol/Å)	Fy (kcal/mol/Å)	Fz (kcal/mol/Å)
C1	-0.929	-0.501	-3.703	-16.1	25.2	-142.8
O2	-1.871	-0.524	-2.792	-79.9	-60.8	-25.3
C3	-1.820	0.350	-1.888	-34.9	-65.5	198.8
C4	-0.732	-0.357	-0.688	12.1	-110.6	-173.7
O5	-0.085	-1.445	-1.139	-67.1	138.7	95.7
O6	-0.607	0.592	0.193	29.7	8.0	61.8
N7	0.347	0.203	1.128	24.2	-119.2	-80.1
C8	0.427	0.800	2.196	-330.3	251.5	-276.1
C9	1.244	0.645	3.020	312.9	-14.3	495.9
C10	2.085	-0.526	3.254	1.1	-109.1	-133.3
O11	1.269	1.494	4.309	-11.7	-69.3	-145.3
H12	-0.754	0.496	-4.152	-2.3	8.1	15.2
H13	-1.513	-0.933	-4.586	44.8	-10.8	16.6
H14	0.018	-0.838	-3.451	34.2	-34.3	12.3
H15	-2.782	0.398	-1.256	31.2	15.6	-33.3
H16	-1.226	1.134	-1.999	38.3	97.8	-26.6
H17	-0.076	1.907	2.026	11.7	-53.1	36.0
H18	2.708	-0.688	4.114	-5.6	13.2	7.4
H19	2.813	-0.704	2.166	-43.2	13.9	73.6
H20	1.325	-1.620	3.015	50.8	75.1	23.1

**CC(=O)O/C=C/N(C)Cc1ccc(C#N)cc1**

Energy above the relaxed shape: 18.0 kcal/mol

atom	x (Å)	y (Å)	z (Å)	Fx (kcal/mol/Å)	Fy (kcal/mol/Å)	Fz (kcal/mol/Å)
C1	5.439	1.858	-2.387	39.7	12.0	-42.0
C2	4.665	1.462	-1.214	-11.3	-1.1	9.6
O3	5.083	1.446	-0.089	-3.6	-2.8	5.2
O4	3.389	1.148	-1.565	7.2	4.3	5.5
C5	2.546	0.836	-0.511	-85.3	-34.9	-62.9
C6	1.258	0.397	-0.884	75.2	28.9	42.5
N7	0.260	0.102	0.041	-29.1	-10.2	-69.8
C8	0.613	0.052	1.365	40.6	41.0	69.3
C9	-0.606	-1.022	-0.368	23.0	6.8	-52.2
C10	-1.965	-0.962	0.198	-19.7	4.3	28.0
C11	-2.657	0.268	0.263	-6.8	0.5	1.3
C12	-3.942	0.333	0.796	0.2	-44.3	4.6
C13	-4.529	-0.912	1.290	-6.2	80.0	-16.3
C14	-5.859	-0.828	1.822	67.9	-10.6	-25.8
N15	-6.896	-0.754	2.271	-67.1	5.3	27.4
C16	-3.832	-2.072	1.234	-7.3	-36.1	16.9
C17	-2.555	-2.108	0.754	47.6	-4.7	-37.1
H18	6.516	2.016	-2.123	-25.0	-4.0	-1.7
H19	5.401	1.099	-3.200	-3.2	9.9	14.3
H20	5.061	2.802	-2.829	1.4	-12.9	8.3
H21	2.972	0.850	0.428	13.6	3.4	39.7
H22	1.034	0.362	-1.928	-7.7	-2.0	-7.4
H23	1.368	-0.694	1.596	9.3	-9.5	-0.1
H24	-0.219	-0.135	2.006	-17.9	-5.0	5.3
H25	1.042	1.046	1.742	-11.8	-27.1	-16.9
H26	-0.690	-0.991	-1.511	2.4	3.6	32.3
H27	-0.107	-1.985	-0.186	-3.8	0.9	7.2
H28	-2.185	1.184	-0.093	-1.1	-8.3	0.3
H29	-4.500	1.263	0.796	0.5	-5.0	4.1
H30	-4.276	-2.979	1.616	-2.4	-0.5	0.5
H31	-1.957	-3.048	0.651	-19.3	18.3	9.9

**CC(=O)C[C@@H]1C(=O)OC[C@H]1NC(C)=O**

Energy above the relaxed shape: 50.2 kcal/mol

atom	x (Å)	y (Å)	z (Å)	Fx (kcal/mol/Å)	Fy (kcal/mol/Å)	Fz (kcal/mol/Å)
C1	2.396	2.636	1.008	-86.3	44.4	106.3
C2	1.396	1.528	0.940	-110.6	36.6	34.5
O3	0.160	1.725	1.270	96.3	-12.2	-26.3
C4	1.837	0.184	0.524	45.2	43.2	-37.6
C5	0.794	-0.813	0.562	6.8	-63.5	78.9
C6	1.480	-2.252	0.595	7.9	-28.1	-23.1
O7	2.559	-2.587	1.033	-41.7	19.5	-9.3
O8	0.666	-3.157	-0.139	39.3	37.1	41.6
C9	-0.504	-2.466	-0.504	-17.3	27.9	51.1
C10	-0.157	-0.942	-0.513	-89.8	-27.0	0.8
N11	-1.374	-0.074	-0.374	73.9	-72.3	0.3
C12	-2.369	-0.107	-1.190	-39.1	-51.4	-114.5
C13	-3.467	0.979	-0.963	64.1	-6.7	-85.7
O14	-2.338	-0.971	-2.180	-19.2	70.3	76.9
H15	3.075	2.425	1.825	5.3	-1.8	3.5
H16	1.872	3.680	1.269	24.8	-57.1	-17.4
H17	2.909	2.684	0.172	59.5	9.5	-94.6
H18	2.286	0.333	-0.521	-10.6	-10.3	28.1
H19	2.668	-0.065	1.173	8.0	-7.8	1.7
H20	0.266	-0.748	1.583	11.9	-1.8	-32.2
H21	-1.327	-2.649	0.215	10.4	0.8	-3.1
H22	-0.784	-2.843	-1.408	-19.5	-13.4	-56.8
H23	0.254	-0.788	-1.438	27.8	18.0	-54.7
H24	-1.229	0.615	0.255	2.9	63.9	57.3
H25	-3.466	1.537	-1.987	1.5	-13.5	44.5
H26	-3.173	1.612	-0.156	-10.7	8.7	12.6
H27	-4.372	0.470	-0.975	-41.0	-13.1	17.1

**OC/C=C\CF**

Energy above the relaxed shape: 15.5 kcal/mol

atom	x (Å)	y (Å)	z (Å)	Fx (kcal/mol/Å)	Fy (kcal/mol/Å)	Fz (kcal/mol/Å)
O1	-1.255	-0.064	-2.208	0.1	0.0	-0.7
C2	-1.200	0.217	-0.816	-0.6	0.7	0.5
C3	-0.450	-0.848	-0.082	0.5	-2.3	0.8
C4	0.570	-0.681	0.764	-17.7	-3.0	-1.2
C5	1.158	0.617	1.194	-168.5	7.7	27.8
F6	2.369	0.590	1.012	217.1	-5.5	-32.9
H7	-0.353	-0.116	-2.532	-0.4	-0.2	0.2
H8	-0.779	1.208	-0.638	-0.1	-0.5	0.1
H9	-2.239	0.240	-0.487	0.3	-0.3	-0.2
H10	-0.784	-1.857	-0.297	0.1	-0.2	-1.1
H11	1.029	-1.555	1.210	0.9	-0.4	0.1
H12	0.763	1.466	0.642	-15.7	3.0	0.6
H13	1.003	0.785	2.260	-16.0	1.0	5.9